Distorted molecules, computed forces (eV/Å, ±0.009) and positions (Å). Atoms in the order of the SMILES, hydrogens last

C#CC[C@@H](C#N)C=O

Energy above the relaxed shape: 5.719 eV

atom Fx Fy Fz x y z
C1 0.137 0.793 -2.581 0.215 2.068 -2.050
C2 -0.243 -0.536 3.914 0.200 1.423 -1.048
C3 6.578 2.755 -3.709 0.141 0.787 0.384
C4 -12.992 15.491 14.062 -0.281 -0.690 0.004
C5 7.474 -9.829 -8.449 0.362 -1.507 -0.569
N6 1.290 -1.728 -0.925 0.656 -2.319 -1.323
C7 -1.614 -8.883 -4.999 -0.509 -1.094 1.614
O8 1.013 3.878 4.040 -0.318 -0.629 2.625
H9 -0.103 -0.216 0.938 0.280 2.473 -3.058
H10 -3.674 -0.092 -0.378 1.443 0.751 0.617
H11 -0.631 -2.835 -1.227 -0.143 1.651 1.141
H12 2.350 -1.748 -0.341 -1.432 -0.387 -0.228
H13 0.416 2.953 -0.346 -0.818 -2.397 1.637

S/C=C\[C@@H]1C[C@H]1C1CCC1

Energy above the relaxed shape: 1.235 eV

atom Fx Fy Fz x y z
S1 0.223 0.450 -0.240 -0.626 0.964 -3.079
C2 0.148 -1.697 2.285 -1.141 -0.682 -3.154
C3 -0.858 0.500 -0.814 -0.865 -1.644 -2.220
C4 1.076 -0.039 1.207 0.022 -1.432 -1.085
C5 1.853 0.600 0.496 -0.133 -2.182 0.231
C6 -3.281 3.319 -0.047 -0.336 -0.718 0.214
C7 0.843 -3.335 -1.509 0.583 0.312 0.919
C8 2.104 -0.408 2.239 0.308 0.667 2.351
C9 -2.792 -1.531 1.153 0.882 2.116 2.021
C10 -0.993 2.110 -3.347 0.602 1.774 0.593
H11 -0.262 -0.185 -0.242 0.130 0.896 -1.963
H12 -0.370 0.446 -1.150 -1.933 -0.979 -3.791
H13 0.354 0.626 -0.069 -1.386 -2.615 -2.301
H14 0.366 -0.134 -0.140 1.047 -1.221 -1.347
H15 -1.345 0.000 -0.852 0.796 -2.505 0.788
H16 -0.532 -1.027 0.202 -1.046 -2.697 0.341
H17 2.686 -1.357 0.025 -1.484 -0.294 0.230
H18 -0.496 0.687 0.328 1.600 -0.154 0.794
H19 -0.314 1.029 -1.519 0.742 0.032 3.217
H20 -1.683 0.255 0.078 -0.717 0.706 2.556
H21 -0.215 0.690 0.115 0.333 2.898 2.499
H22 2.259 0.199 0.307 1.881 2.170 2.261
H23 1.826 -0.618 1.270 -0.428 2.138 0.138
H24 -0.597 -0.581 0.222 1.377 2.175 -0.107